Vibrations of CC(=O)O/C=C/C=N\c1ccc(Cl)cc1, C11H10ClNO2, computed (isolated molecules, harmonic):

Vibrational wavenumbers, cm⁻¹: 23, 29, 38, 72, 87, 97, 137, 164, 190, 270, 284, 298, 356, 372, 409, 419, 497, 505, 571, 596, 610, 642, 653, 693, 746, 812, 834, 859, 870, 912, 952, 962, 976, 992, 1013, 1032, 1072, 1116, 1118, 1159, 1166, 1186, 1219, 1245, 1282, 1294, 1320, 1324, 1411, 1427, 1431, 1479, 1486, 1522, 1614, 1639, 1666, 1702, 1831, 3068, 3114, 3143, 3187, 3190, 3198, 3206, 3211, 3213, 3214
Zero-point energy: 493.0 kJ/mol
Entropy at 298.15 K (vibrations below 60 cm^-1 counted as 60): 513.1 J/(mol K)
Rotational constants (GHz): 1.065, 0.183, 0.164